One bond to hydrogen stretched or pressed: calculated positions (Å) and forces (eV/Å, ±0.009); atoms in the order of the SMILES, hydrogens last

| molecule | bond | relaxed length (Å) | length (Å) | force on H, away from its neighbour (eV/Å) | energy above the relaxed shape (eV) |
| --- | --- | --- | --- | --- | --- |
| CP(C)[C@H]1CC[C@H](O)C1=O | C6–H21 | 1.086 | 1.304 | -3.976 | 0.528 |
| O=[N+]([O-])/C=C/c1cccs1 | C9–H15 | 1.077 | 0.947 | 6.857 | 0.390 |

CP(C)[C@H]1CC[C@H](O)C1=O

23
positions, forces
C 2.749 0.848 0.315 -0.025 0.001 0.006
P 1.808 -0.711 0.108 0.017 -0.022 0.003
C 1.048 -0.821 1.779 -0.016 -0.026 0.002
C 0.362 -0.103 -0.894 -0.051 0.060 0.000
C -0.621 -1.235 -1.266 -0.094 -0.163 0.010
C -2.020 -0.604 -1.174 -2.460 -2.328 0.404
C -1.884 0.318 0.028 -0.223 -0.099 0.045
O -2.870 1.301 0.152 0.047 -0.012 -0.001
C -0.507 0.914 -0.196 0.061 0.009 -0.049
O -0.234 2.059 0.090 -0.018 -0.028 0.001
H 3.195 1.132 -0.637 0.010 0.006 -0.010
H 3.557 0.669 1.024 -0.003 0.001 0.000
H 2.121 1.663 0.672 0.012 -0.004 0.002
H 0.278 -1.594 1.796 0.015 0.015 -0.002
H 0.622 0.126 2.113 -0.004 0.008 0.005
H 1.825 -1.119 2.482 -0.001 0.003 -0.004
H 0.793 0.370 -1.779 -0.001 -0.004 0.007
H -0.540 -2.055 -0.549 0.011 0.010 -0.004
H -0.409 -1.650 -2.248 -0.014 0.008 0.006
H -2.229 0.005 -2.056 -0.155 -0.134 0.017
H -2.974 -1.483 -1.042 2.890 2.696 -0.432
H -1.827 -0.297 0.939 0.018 0.013 0.002
H -2.403 2.120 0.366 -0.012 -0.010 -0.006

O=[N+]([O-])/C=C/c1cccs1

15
positions, forces
O 3.554 -2.336 -0.395 0.009 -0.009 0.012
N 2.544 -1.911 -0.943 -0.014 0.024 -0.026
O 2.229 -2.133 -2.104 0.000 -0.001 0.018
C 1.683 -1.084 -0.122 0.014 -0.021 -0.005
C 0.560 -0.573 -0.632 0.002 0.004 0.009
C -0.376 0.261 0.079 0.012 -0.008 0.017
C -1.533 0.791 -0.443 -0.036 0.012 -0.042
C -2.255 1.572 0.492 0.076 -0.051 -0.006
C -1.636 1.621 1.710 1.987 -3.210 -5.565
S -0.180 0.724 1.728 0.006 -0.021 -0.056
H 2.064 -0.959 0.878 -0.002 0.004 0.003
H 0.330 -0.802 -1.664 -0.005 -0.002 -0.015
H -1.841 0.620 -1.463 0.009 -0.006 0.002
H -3.185 2.072 0.278 -0.003 0.001 -0.001
H -1.919 2.075 2.492 -2.055 3.285 5.657